Proton affinities (calculated, isolated molecules, 298.15 K, machine-learned potential, ±2 kJ/mol):

C[Si](C)(C)c1cc(-c2ccc(Cl)cc2)[nH]n1:

ion formed,atom,proton affinity (kJ/mol)
C[Si](C)(C)c1cc(-c2ccc(Cl)cc2)[nH][nH+]1,N,947.0

C[Si](C)(C)c1cc(-c2ccc(N)cc2)[nH]n1:

ion formed,atom,proton affinity (kJ/mol)
C[Si](C)(C)c1cc(-c2ccc(N)cc2)[nH][nH+]1,N,974.5
C[Si](C)(C)c1cc(-c2ccc([NH3+])cc2)[nH]n1,N,873.4

C[Si](C)(C)c1cc(B(O)O)[nH]n1:

ion formed,atom,proton affinity (kJ/mol)
C[Si](C)(C)c1cc(B(O)O)[nH][nH+]1,N,947.0
C[Si](C)(C)c1cc(B(O)[OH2+])[nH]n1,O,746.5

C[Si](C)(C)c1cc(C2CO2)n[nH]1:

ion formed,atom,proton affinity (kJ/mol)
C[Si](C)(C)c1cc(C2CO2)[nH+][nH]1,N,939.2
C[Si](C)(C)c1cc(C2C[OH+]2)n[nH]1,O,859.9

Cc1cc(C#N)n[nH]1:

ion formed,atom,proton affinity (kJ/mol)
Cc1cc(C#N)[nH+][nH]1,N,850.5
Cc1cc(C#[NH+])n[nH]1,N,818.3

Cc1cc(C(F)(F)F)n[nH]1:

ion formed,atom,proton affinity (kJ/mol)
Cc1cc(C(F)(F)F)[nH+][nH]1,N,868.8